**Conformers (calculated, isolated molecules, atoms numbered as in the SMILES, hydrogens last, from a machine-learned potential, ±0.1 kcal/mol)**

c1ncc2c(n1)[C@H]1CCCCCC[C@@H]21

conformer: shape; energy above the lowest (kcal/mol)
1: differs in other angles; 0.00
2: differs in other angles; 4.43
3: differs in other angles; 6.77

N#Cc1ccc([C@H](F)Cc2cccs2)cc1

conformer: shape | energy above the lowest (kcal/mol)
1: C5-C6-C7-F8 30°; C6-C7-C9-C10 -63°; C7-C9-C10-C11 101° | 0.00
2: C5-C6-C7-F8 -156°; C6-C7-C9-C10 -64°; C7-C9-C10-C11 103° | 0.03
3: C5-C6-C7-F8 25°; C6-C7-C9-C10 53°; C7-C9-C10-C11 76° | 0.35
4: C5-C6-C7-F8 29°; C6-C7-C9-C10 53°; C7-C9-C10-C11 -103° | 0.43
5: C5-C6-C7-F8 24°; C6-C7-C9-C10 -175°; C7-C9-C10-C11 -82° | 1.40